Bond lengths and angles, computed (gas phase, atoms numbered as in the SMILES, hydrogens last)

CC(C)c1cnc(P(C)C)c(Cl)n1:

bond,length (Å)
C1-C2,1.527
C2-C3,1.527
C2-C4,1.503
C4:C5,1.389
C5:N6,1.335
N6:C7,1.335
C7-P8,1.839
P8-C9,1.829
P8-C10,1.842
C7:C11,1.408
C11-Cl12,1.732
C11:N13,1.312
N13:C4,1.342

angle,value (degrees)
C1-C2-C3,110.8
C1-C2-C4,110.3
C3-C2-C4,110.5
C2-C4-C5,122.9
C2-C4-N13,117.3
C5-C4-N13,119.8
C4-C5-N6,122.7
C5-N6-C7,118.1
N6-C7-P8,119.6
N6-C7-C11,118.1
P8-C7-C11,122.2
C7-P8-C9,99.0
C7-P8-C10,99.3
C9-P8-C10,99.1

CC(=O)C[C@@H](C(=O)O)c1ccc(F)cc1:

bond,length (Å)
C1-C2,1.504
C2=O3,1.211
C2-C4,1.515
C4-C5,1.521
C5-C6,1.513
C6=O7,1.205
C6-O8,1.342
C5-C9,1.514
C9:C10,1.392
C10:C11,1.391
C11:C12,1.381
C12-F13,1.343
C12:C14,1.384
C14:C15,1.389
C15:C9,1.396

angle,value (degrees)
C1-C2-O3,122.3
C1-C2-C4,116.4
O3-C2-C4,121.2
C2-C4-C5,112.3
C4-C5-C6,109.5
C4-C5-C9,112.0
C6-C5-C9,109.3
C5-C6-O7,124.8
C5-C6-O8,111.9
O7-C6-O8,123.2
C5-C9-C10,120.4
C5-C9-C15,120.7
C10-C9-C15,118.9
C9-C10-C11,121.0